## Computed geometry (gas phase, Å, at the energy minimum)

59
C19H35N3O2
H -1.8186 0.4527 -1.6313
C -2.6348 1.6049 2.7754
C -2.7852 0.1808 -4.0234
N -0.5448 3.2937 0.1962
H 0.2022 -0.6171 -3.0401
H -0.9237 -3.0947 -0.8517
H 3.3213 -2.1195 0.8226
H -0.8419 2.4979 5.2195
C -0.2058 -3.1280 -1.6724
H 0.1837 0.7252 -0.6510
H -3.2642 0.4652 -3.0970
H 1.8865 1.0404 -1.7530
O -0.4999 0.8403 1.7519
H 1.7215 -3.1690 -0.7398
H 2.2728 0.0126 1.8395
C 2.3669 -0.4995 -0.2684
H -3.5829 2.0491 2.5158
H 4.4377 -0.9449 0.1210
H 1.6851 1.2917 0.7848
H 1.6380 -2.1644 -2.1647
H 3.6009 0.7333 -1.5246
H -0.5775 0.9875 4.3519
H 0.2733 2.7379 0.4278
C 0.9919 -1.2545 -0.2941
H -0.4429 4.1735 0.6850
H -2.0558 -1.2093 -1.1576
C -0.9046 -0.2464 0.9227
H -1.6970 3.5833 3.1599
H 1.1611 2.0622 3.1513
C -1.4973 2.5214 3.1965
N 0.8033 2.5780 3.9466
H -2.1269 2.1185 -0.0224
H 2.6302 -0.4050 -2.4437
C 1.0950 -2.4487 -1.2615
H -1.9915 -0.2061 0.8176
C -0.8217 -0.9768 -2.8930
C -0.4653 -1.5608 1.5323
C -1.6287 -0.4799 -4.0595
H -0.2298 -2.8414 -3.8060
C -0.2181 -0.2671 -0.4590
H -1.2191 -0.7413 -5.0309
H -0.0164 -4.1866 -1.8554
H -1.1676 -2.3561 1.2560
H -1.8254 -2.8678 -3.0754
H 1.4349 2.4012 4.7165
C -0.5342 2.0775 4.2615
C -1.3048 -0.5051 -1.5278
C 2.4302 0.5061 0.8821
C 3.5124 -1.4963 -0.0500
H -2.6748 0.6390 3.2597
H -3.2896 0.4570 -4.9378
O 0.8223 -1.8324 1.0226
H -0.4051 -1.5024 2.6180
C -0.8016 -2.5129 -2.9341
H 3.4142 0.9765 0.8888
N -1.7112 2.6601 0.7237
H 3.6710 -2.1410 -0.9128
C -1.4696 1.8525 1.8678
C 2.6219 0.2549 -1.5766

Structure: C=C[C@@H]1CCC[C@]2(C(C)(C)C)OC[C@@H](O[C@@]3(NN)C[C@H]3CN)[C@@H]2C1